## Computed geometry and vibrations of CCO[C@H](C)[C@H]1CCSC1, C8H16OS (gas phase, Å, at the energy minimum)

26
CCO[C@H](C)[C@H]1CCSC1 C8H16OS
S 2.3099 -2.6360 0.4670
H 2.1154 -0.5916 -0.8013
H -0.7988 1.5233 1.7840
C 0.0911 -1.7196 1.6531
H 1.9116 -2.0570 2.7745
H -0.3807 -1.3354 2.5573
H -1.2197 0.7326 -2.3792
H -1.2095 -0.4961 -0.4736
C -0.8578 1.5872 -1.7952
H -0.6359 -2.3459 1.1290
O 0.0138 1.1280 -0.7809
H 1.0761 -3.5497 2.3233
H -2.1837 1.5308 0.6872
C -0.5813 0.1943 0.1085
C -0.0915 2.5464 -2.6727
H 1.1903 0.0871 1.2878
C -1.4308 0.8982 1.1536
H -0.7247 2.9036 -3.4837
C 0.5570 -0.6037 0.7224
H 0.7784 2.0530 -3.1013
H -1.9497 0.1766 1.7830
C 1.3239 -2.5426 1.9971
H -1.7308 2.0843 -1.3606
H 0.7718 -1.6904 -1.1356
C 1.4076 -1.2798 -0.3504
H 0.2482 3.4023 -2.0933

Vibrational wavenumbers, cm⁻¹: 38, 59, 72, 92, 137, 170, 225, 240, 258, 310, 332, 395, 448, 491, 534, 574, 708, 760, 823, 837, 866, 889, 903, 945, 974, 1003, 1037, 1079, 1080, 1103, 1136, 1146, 1158, 1174, 1190, 1217, 1236, 1251, 1296, 1308, 1308, 1342, 1363, 1368, 1401, 1409, 1413, 1443, 1486, 1492, 1497, 1500, 1504, 1507, 1509, 1534, 2962, 2988, 3027, 3027, 3036, 3044, 3050, 3054, 3063, 3097, 3123, 3125, 3127, 3130, 3136, 3141
Zero-point energy: 145.4 kcal/mol
Entropy at 298.15 K (vibrations below 60 cm^-1 counted as 60): 451.4 J/(mol K)
Rotational constants (GHz): 2.133, 0.581, 0.476